Conformers (computed, gas phase, atoms numbered as in the SMILES, hydrogens last, ±0.1 kcal/mol):

O=[N+]([O-])c1ccc([C@H]2C[C@@H]2/C=C/B(O)O)cc1

conformer	shape	relative energy (kcal/mol)
1	O1-N2-C4-C5 1°; C6-C7-C8-C9 -31°; C9-C10-C11-C12 1°; C11-C12-B13-O14 0°; C12-B13-O14-H26 -179°	0.00
2	O1-N2-C4-C5 0°; C6-C7-C8-C9 150°; C9-C10-C11-C12 -19°; C11-C12-B13-O14 180°; C12-B13-O14-H26 0°	0.03
3	O1-N2-C4-C5 -1°; C6-C7-C8-C9 151°; C9-C10-C11-C12 -19°; C11-C12-B13-O14 177°; C12-B13-O14-H26 180°	0.41

CCC/C=C/CC(N)=O

conformer	shape	relative energy (kcal/mol)
1	C1-C2-C3-C4 60°; C2-C3-C4-C5 -123°; C4-C5-C6-C7 -112°; C5-C6-C7-N8 29°; C6-C7-N8-H21 -180°	0.00
2	C1-C2-C3-C4 -179°; C2-C3-C4-C5 -118°; C4-C5-C6-C7 -120°; C5-C6-C7-N8 92°; C6-C7-N8-H21 -14°	1.03
3	C1-C2-C3-C4 -179°; C2-C3-C4-C5 -117°; C4-C5-C6-C7 121°; C5-C6-C7-N8 -94°; C6-C7-N8-H21 168°	1.09
4	C1-C2-C3-C4 65°; C2-C3-C4-C5 -118°; C4-C5-C6-C7 120°; C5-C6-C7-N8 -92°; C6-C7-N8-H21 169°	1.16

CCC/C=C\CC(N)=O

conformer	shape	relative energy (kcal/mol)
1	C1-C2-C3-C4 62°; C2-C3-C4-C5 -134°; C4-C5-C6-C7 105°; C5-C6-C7-N8 -32°; C6-C7-N8-H21 9°	0.00
2	C1-C2-C3-C4 -68°; C2-C3-C4-C5 110°; C4-C5-C6-C7 103°; C5-C6-C7-N8 -29°; C6-C7-N8-H21 10°	0.01
3	C1-C2-C3-C4 177°; C2-C3-C4-C5 118°; C4-C5-C6-C7 -97°; C5-C6-C7-N8 22°; C6-C7-N8-H21 -9°	0.04
4	C1-C2-C3-C4 59°; C2-C3-C4-C5 89°; C4-C5-C6-C7 -109°; C5-C6-C7-N8 26°; C6-C7-N8-H21 -7°	0.68
5	C1-C2-C3-C4 66°; C2-C3-C4-C5 -123°; C4-C5-C6-C7 84°; C5-C6-C7-N8 36°; C6-C7-N8-H21 -173°	0.75

C[C@@H]1CC[C@H](CCc2ccno2)CC1

conformer	shape	relative energy (kcal/mol)
1	C4-C5-C6-C7 176°; C5-C6-C7-C8 -56°; C6-C7-C8-C9 119°; C1 on C2 axial; C6 on C5 equatorial	0.00
2	C4-C5-C6-C7 174°; C5-C6-C7-C8 -57°; C6-C7-C8-C9 -81°; C1 on C2 axial; C6 on C5 equatorial	0.33
3	C4-C5-C6-C7 -49°; C5-C6-C7-C8 -61°; C6-C7-C8-C9 124°; C1 on C2 axial; C6 on C5 equatorial	1.25
4	C4-C5-C6-C7 169°; C5-C6-C7-C8 74°; C6-C7-C8-C9 -136°; C1 on C2 axial; C6 on C5 equatorial	1.33
5	C4-C5-C6-C7 -60°; C5-C6-C7-C8 -176°; C6-C7-C8-C9 -110°; C1 on C2 axial; C6 on C5 equatorial	1.39